Computed reaction enthalpies from bond strengths (gas phase, 298.15 K, bond dissociation enthalpies in kJ/mol, from a machine-learned potential, ±3 kJ/mol):

N#CCCCc1ccc([N+](=O)[O-])cc1 + chlorine, ClCl -> N#CCCCl + O=[N+]([O-])c1ccc(CCl)cc1
Broken: C-C in N#CCCCc1ccc([N+](=O)[O-])cc1 330, Cl-Cl in chlorine, ClCl 242
Formed: C-Cl in N#CCCCl 352, C-Cl in O=[N+]([O-])c1ccc(CCl)cc1 293
ΔH = 572 - 645 = -73 kJ/mol